**Computed conformers (isolated molecules, atoms numbered as in the SMILES, hydrogens last, machine-learned potential, ±0.1 kcal/mol)**

**C=C[C@@H](N/C=C/[Si](C)(C)C)C(C)C**

| conformer | shape | energy above the lowest (kcal/mol) |
| --- | --- | --- |
| 1 | C1-C2-C3-N4 -11°; C2-C3-N4-C5 -83°; C3-N4-C5-C6 14°; C5-C6-Si7-C8 125°; C2-C3-C11-C12 47° | 0.00 |
| 2 | C1-C2-C3-N4 9°; C2-C3-N4-C5 -150°; C3-N4-C5-C6 -159°; C5-C6-Si7-C8 118°; C2-C3-C11-C12 168° | 0.01 |
| 3 | C1-C2-C3-N4 130°; C2-C3-N4-C5 -61°; C3-N4-C5-C6 -152°; C5-C6-Si7-C8 -2°; C2-C3-C11-C12 -56° | 0.31 |
| 4 | C1-C2-C3-N4 -7°; C2-C3-N4-C5 -72°; C3-N4-C5-C6 157°; C5-C6-Si7-C8 -117°; C2-C3-C11-C12 48° | 0.34 |
| 5 | C1-C2-C3-N4 128°; C2-C3-N4-C5 -161°; C3-N4-C5-C6 156°; C5-C6-Si7-C8 3°; C2-C3-C11-C12 -54° | 1.10 |

**C=C[C@@H](N/C=C\[Si](C)(C)C)C(C)C**

| conformer | shape | energy above the lowest (kcal/mol) |
| --- | --- | --- |
| 1 | C1-C2-C3-N4 1°; C2-C3-N4-C5 -77°; C3-N4-C5-C6 154°; C5-C6-Si7-C8 123°; C2-C3-C11-C12 -70° | 0.00 |
| 2 | C1-C2-C3-N4 113°; C2-C3-N4-C5 -69°; C3-N4-C5-C6 153°; C5-C6-Si7-C8 87°; C2-C3-C11-C12 177° | 0.98 |
| 3 | C1-C2-C3-N4 113°; C2-C3-N4-C5 -69°; C3-N4-C5-C6 151°; C5-C6-Si7-C8 -59°; C2-C3-C11-C12 177° | 1.01 |
| 4 | C1-C2-C3-N4 120°; C2-C3-N4-C5 -71°; C3-N4-C5-C6 153°; C5-C6-Si7-C8 -136°; C2-C3-C11-C12 -66° | 1.36 |
| 5 | C1-C2-C3-N4 131°; C2-C3-N4-C5 -61°; C3-N4-C5-C6 -152°; C5-C6-Si7-C8 179°; C2-C3-C11-C12 176° | 1.50 |

**C=C[C@@H](N/C=C/[Si](C)(C)C)C(N)=O**

| conformer | shape | energy above the lowest (kcal/mol) |
| --- | --- | --- |
| 1 | C1-C2-C3-N4 -11°; C2-C3-N4-C5 -163°; C3-N4-C5-C6 -17°; C5-C6-Si7-C8 -122°; C2-C3-C11-N12 -97° | 0.00 |
| 2 | C1-C2-C3-N4 14°; C2-C3-N4-C5 61°; C3-N4-C5-C6 14°; C5-C6-Si7-C8 1°; C2-C3-C11-N12 -162° | 1.65 |
| 3 | C1-C2-C3-N4 -10°; C2-C3-N4-C5 -167°; C3-N4-C5-C6 150°; C5-C6-Si7-C8 121°; C2-C3-C11-N12 -100° | 1.70 |
| 4 | C1-C2-C3-N4 15°; C2-C3-N4-C5 61°; C3-N4-C5-C6 13°; C5-C6-Si7-C8 63°; C2-C3-C11-N12 -161° | 3.06 |

**C=C[C@@H](N/C=C\[Si](C)(C)C)C(N)=O**

| conformer | shape | energy above the lowest (kcal/mol) |
| --- | --- | --- |
| 1 | C1-C2-C3-N4 127°; C2-C3-N4-C5 -76°; C3-N4-C5-C6 -153°; C5-C6-Si7-C8 178°; C2-C3-C11-N12 39°; hydrogen bond N4-H···O13 2.11 Å | 0.00 |
| 2 | C1-C2-C3-N4 14°; C2-C3-N4-C5 -89°; C3-N4-C5-C6 158°; C5-C6-Si7-C8 -65°; C2-C3-C11-N12 -139° | 0.22 |
| 3 | C1-C2-C3-N4 -9°; C2-C3-N4-C5 -165°; C3-N4-C5-C6 153°; C5-C6-Si7-C8 63°; C2-C3-C11-N12 -101° | 1.02 |
| 4 | C1-C2-C3-N4 126°; C2-C3-N4-C5 -167°; C3-N4-C5-C6 153°; C5-C6-Si7-C8 64°; C2-C3-C11-N12 -90° | 1.40 |